Vibrations, computed (gas phase, harmonic):

C[C@H](c1cccnn1)c1cnnc2ccccc12, C14H12N4

Harmonic vibrations (cm^-1): 28, 42, 57, 118, 168, 173, 177, 239, 266, 281, 299, 357, 373, 425, 455, 473, 515, 530, 546, 582, 614, 639, 652, 682, 731, 771, 783, 804, 814, 830, 834, 893, 895, 931, 962, 990, 992, 1012, 1014, 1025, 1034, 1045, 1062, 1071, 1087, 1110, 1130, 1169, 1178, 1180, 1194, 1212, 1275, 1285, 1292, 1309, 1328, 1358, 1411, 1416, 1430, 1446, 1469, 1482, 1506, 1512, 1542, 1578, 1600, 1624, 1629, 1662, 3040, 3064, 3118, 3130, 3186, 3187, 3195, 3196, 3206, 3209, 3213, 3214
Zero-point energy: 619.4 kJ/mol
Entropy at 298.15 K (vibrations below 60 cm^-1 counted as 60): 490.1 J/(mol K)
Rotational constants (GHz): 0.694, 0.338, 0.273

C[C@H](c1cccnn1)c1snnc1C(F)F, C9H8F2N4S

Harmonic vibrations (cm^-1): 28, 39, 51, 81, 115, 129, 158, 169, 247, 263, 283, 296, 336, 376, 407, 482, 546, 574, 599, 624, 634, 659, 684, 715, 745, 772, 820, 830, 877, 957, 961, 1013, 1024, 1045, 1068, 1077, 1084, 1093, 1117, 1128, 1179, 1207, 1217, 1252, 1292, 1313, 1327, 1368, 1378, 1408, 1440, 1454, 1474, 1502, 1504, 1563, 1605, 1628, 3044, 3084, 3128, 3137, 3141, 3193, 3201, 3216
Zero-point energy: 444.8 kJ/mol
Entropy at 298.15 K (vibrations below 60 cm^-1 counted as 60): 499.1 J/(mol K)
Rotational constants (GHz): 0.787, 0.351, 0.286

C[C@H](c1ccn(B(O)O)c1)[C@@H]1CC[C@](S)(C(=O)Nc2cnn[nH]2)C1, C14H20BN5O3S

Harmonic vibrations (cm^-1): 13, 20, 23, 37, 48, 59, 74, 93, 104, 111, 127, 145, 186, 210, 220, 228, 234, 240, 276, 293, 322, 329, 354, 369, 375, 387, 408, 430, 442, 469, 496, 520, 606, 611, 625, 629, 646, 653, 676, 683, 696, 706, 722, 724, 746, 765, 787, 799, 807, 844, 858, 884, 887, 932, 949, 960, 977, 986, 991, 1000, 1004, 1013, 1031, 1034, 1054, 1062, 1083, 1093, 1098, 1126, 1132, 1138, 1146, 1156, 1214, 1232, 1236, 1246, 1256, 1267, 1287, 1294, 1304, 1317, 1330, 1334, 1346, 1352, 1357, 1359, 1388, 1412, 1417, 1463, 1464, 1478, 1485, 1494, 1503, 1505, 1512, 1539, 1549, 1624, 1660, 1716, 2691, 3003, 3034, 3038, 3044, 3057, 3067, 3101, 3103, 3109, 3120, 3122, 3232, 3238, 3278, 3278, 3568, 3630, 3883, 3901
Zero-point energy: 923.5 kJ/mol
Entropy at 298.15 K (vibrations below 60 cm^-1 counted as 60): 673.0 J/(mol K)
Rotational constants (GHz): 0.267, 0.117, 0.091

C[C@H](c1ccn(B(O)O)c1)[C@@H]1CC[C@@](S)(C(=O)Nc2cnn[nH]2)C1, C14H20BN5O3S

Harmonic vibrations (cm^-1): 11, 21, 26, 34, 50, 54, 74, 95, 112, 120, 127, 165, 195, 214, 222, 236, 246, 254, 270, 295, 307, 337, 356, 362, 376, 392, 409, 431, 441, 469, 496, 522, 604, 611, 615, 630, 648, 682, 682, 685, 696, 704, 708, 721, 740, 760, 806, 811, 826, 838, 856, 866, 891, 925, 950, 959, 964, 976, 991, 1000, 1009, 1020, 1030, 1037, 1049, 1064, 1082, 1087, 1100, 1113, 1127, 1131, 1144, 1163, 1209, 1222, 1237, 1250, 1258, 1270, 1284, 1296, 1306, 1322, 1324, 1334, 1349, 1357, 1358, 1360, 1387, 1411, 1418, 1461, 1463, 1479, 1489, 1496, 1502, 1505, 1509, 1540, 1548, 1622, 1660, 1714, 2693, 3020, 3033, 3040, 3051, 3054, 3064, 3102, 3107, 3113, 3116, 3120, 3233, 3253, 3262, 3278, 3566, 3626, 3881, 3904
Zero-point energy: 924.0 kJ/mol
Entropy at 298.15 K (vibrations below 60 cm^-1 counted as 60): 669.0 J/(mol K)
Rotational constants (GHz): 0.319, 0.104, 0.088

C[C@H](c1ccn[nH]1)[C@H](/C=N/O)Oc1ccc(C(C)(C)C)cc1, C17H23N3O2

Harmonic vibrations (cm^-1): 5, 16, 35, 45, 55, 57, 67, 108, 130, 178, 182, 201, 216, 225, 242, 250, 261, 278, 307, 318, 331, 335, 350, 365, 411, 419, 423, 428, 451, 461, 478, 520, 543, 574, 591, 599, 648, 668, 690, 704, 746, 754, 801, 832, 839, 857, 869, 889, 916, 936, 945, 952, 956, 961, 966, 972, 982, 1011, 1033, 1037, 1048, 1054, 1061, 1074, 1110, 1127, 1137, 1138, 1150, 1174, 1195, 1235, 1241, 1246, 1259, 1260, 1280, 1289, 1310, 1316, 1334, 1336, 1355, 1375, 1382, 1400, 1400, 1421, 1430, 1439, 1446, 1449, 1487, 1490, 1494, 1496, 1504, 1509, 1510, 1513, 1525, 1549, 1603, 1625, 1656, 1701, 3026, 3028, 3028, 3033, 3046, 3069, 3103, 3104, 3109, 3110, 3114, 3116, 3120, 3123, 3135, 3180, 3182, 3202, 3213, 3252, 3274, 3673, 3842
Zero-point energy: 996.7 kJ/mol
Entropy at 298.15 K (vibrations below 60 cm^-1 counted as 60): 644.3 J/(mol K)
Rotational constants (GHz): 0.391, 0.160, 0.124

C[C@H](c1ccn[nH]1)[C@@H](/C=N/O)Oc1ccc(C(C)(C)C)cc1, C17H23N3O2

Harmonic vibrations (cm^-1): 19, 27, 39, 49, 52, 68, 83, 100, 128, 165, 191, 202, 212, 219, 237, 256, 263, 274, 292, 313, 329, 332, 343, 362, 383, 418, 420, 441, 461, 463, 524, 536, 555, 575, 580, 617, 648, 654, 696, 697, 742, 749, 804, 828, 836, 844, 867, 890, 928, 936, 944, 955, 955, 961, 966, 978, 995, 1003, 1027, 1031, 1047, 1054, 1060, 1067, 1106, 1123, 1138, 1140, 1143, 1184, 1210, 1237, 1241, 1246, 1265, 1270, 1286, 1299, 1311, 1321, 1338, 1345, 1356, 1368, 1395, 1400, 1400, 1421, 1429, 1447, 1448, 1453, 1487, 1490, 1494, 1497, 1503, 1509, 1512, 1513, 1525, 1552, 1606, 1628, 1661, 1700, 3028, 3028, 3033, 3037, 3047, 3059, 3103, 3104, 3108, 3110, 3114, 3116, 3125, 3132, 3134, 3179, 3197, 3203, 3223, 3253, 3274, 3672, 3840
Zero-point energy: 997.8 kJ/mol
Entropy at 298.15 K (vibrations below 60 cm^-1 counted as 60): 642.8 J/(mol K)
Rotational constants (GHz): 0.546, 0.129, 0.117